# Reaction energies (computed, gas phase, 298.15 K, ±4 kJ/mol)

{"reaction": "CC(C)(C)c1ccc2cccc(C3CC3)c2c1 + hydrogen, [H][H] → CCCc1cccc2ccc(C(C)(C)C)cc12", "type": "opening of the three-membered ring with hydrogen", "delta_h_kj_per_mol": -149.5}
{"reaction": "CC(C)(C)c1ccc2cccc(C3CC3)c2c1 + chlorine, ClCl → CC(C)(C)c1cc(Cl)c2cccc(C3CC3)c2c1 + hydrogen chloride, Cl", "type": "chlorination of the aromatic ring", "delta_h_kj_per_mol": -124.2}
{"reaction": "CC(C)(C)c1ccc2cccc(C3CC3)c2c1 + nitric acid, O[N+](=O)[O-] → CC(C)(C)c1ccc2cc([N+](=O)[O-])cc(C3CC3)c2c1 + water, O", "type": "nitration of the aromatic ring with nitric acid", "delta_h_kj_per_mol": -132.6}
{"reaction": "CC(C)(C)c1ccc2cccc(C3CC3)c2c1 + hydrogen, [H][H] → CC(C)c1cccc2ccc(C(C)(C)C)cc12", "type": "opening of the three-membered ring with hydrogen", "delta_h_kj_per_mol": -149.5}
{"reaction": "CC(C)(C)c1ccc2cccc(C3CC3)c2c1 + methane, C → ethane, CC + CC(C)c1ccc2cccc(C3CC3)c2c1", "type": "exchange of groups with methane", "delta_h_kj_per_mol": 16.9}
{"reaction": "CC(C)(C)c1ccc2cccc(C3CC3)c2c1 + nitric acid, O[N+](=O)[O-] → CC(C)(C)c1ccc2cccc(C3CC3)c2c1[N+](=O)[O-] + water, O", "type": "nitration of the aromatic ring with nitric acid", "delta_h_kj_per_mol": -75.2}
{"reaction": "CC(C)(C)c1ccc2cccc(C3CC3)c2c1 + chlorine, ClCl → CC(C)(C)c1ccc2cccc(C3(Cl)CC3)c2c1 + hydrogen chloride, Cl", "type": "chlorination of a saturated carbon", "delta_h_kj_per_mol": -123.2}
{"reaction": "CC(C)(C)c1ccc2cccc(C3CC3)c2c1 + chlorine, ClCl → CC(C)(C)c1ccc2c(Cl)ccc(C3CC3)c2c1 + hydrogen chloride, Cl", "type": "chlorination of the aromatic ring", "delta_h_kj_per_mol": -123.7}
{"reaction": "CC(=O)OCNC(=O)C(N)C1CC1 + methane, C → ethane, CC + NC(C(=O)NCOC=O)C1CC1", "type": "exchange of groups with methane", "delta_h_kj_per_mol": 47.7}
{"reaction": "CC(=O)OCNC(=O)C(N)C1CC1 + chlorine, ClCl → NC(C(=O)NCOC(=O)CCl)C1CC1 + hydrogen chloride, Cl", "type": "chlorination of a saturated carbon", "delta_h_kj_per_mol": -90.9}
{"reaction": "CC(=O)OCNC(=O)C(N)C1CC1 + chlorine, ClCl → CC(=O)OCNC(=O)C(N)(Cl)C1CC1 + hydrogen chloride, Cl", "type": "chlorination of a saturated carbon", "delta_h_kj_per_mol": -141.4}
{"reaction": "CC(=O)OCNC(=O)C(N)C1CC1 + hydrogen, [H][H] → CCCC(N)C(=O)NCOC(C)=O", "type": "opening of the three-membered ring with hydrogen", "delta_h_kj_per_mol": -144.3}
{"reaction": "CC(=O)OCNC(=O)C(N)C1CC1 + hydrogen, [H][H] → CC(=O)OCNC(=O)C(N)C(C)C", "type": "opening of the three-membered ring with hydrogen", "delta_h_kj_per_mol": -156.8}
{"reaction": "CC(=O)OCNC(=O)C(N)C1CC1 + water, O → acetic acid, CC(=O)O + NC(C(=O)NCO)C1CC1", "type": "hydrolysis of the C(=O)-O bond", "delta_h_kj_per_mol": 9.1}
{"reaction": "CC(=O)OCNC(=O)C(N)C1CC1 + water, O → CC(=O)OCN + NC(C(=O)O)C1CC1", "type": "hydrolysis of the C(=O)-N bond", "delta_h_kj_per_mol": 29.1}
{"reaction": "O=[N+]([O-])c1ccc(CN=C=S)cc1 + methane, C → CN=C=S + Cc1ccc([N+](=O)[O-])cc1", "type": "exchange of groups with methane", "delta_h_kj_per_mol": 6.1}
{"reaction": "O=[N+]([O-])c1ccc(CN=C=S)cc1 + 3 hydrogen, [H][H] → Nc1ccc(CN=C=S)cc1 + 2 water, O", "type": "reduction of the nitro group with hydrogen", "delta_h_kj_per_mol": -463.7}
{"reaction": "O=[N+]([O-])c1ccc(CN=C=S)cc1 + chlorine, ClCl → O=[N+]([O-])c1ccc(C(Cl)N=C=S)cc1 + hydrogen chloride, Cl", "type": "chlorination of a saturated carbon", "delta_h_kj_per_mol": -113.6}
{"reaction": "O=[N+]([O-])c1ccc(CN=C=S)cc1 + chlorine, ClCl → O=[N+]([O-])c1ccc(CN=C=S)c(Cl)c1 + hydrogen chloride, Cl", "type": "chlorination of the aromatic ring", "delta_h_kj_per_mol": -120.2}
{"reaction": "O=[N+]([O-])c1ccc(CN=C=S)cc1 + nitric acid, O[N+](=O)[O-] → O=[N+]([O-])c1ccc(CN=C=S)c([N+](=O)[O-])c1 + water, O", "type": "nitration of the aromatic ring with nitric acid", "delta_h_kj_per_mol": -106.5}
{"reaction": "O=[N+]([O-])c1ccc(CN=C=S)cc1 + chlorine, ClCl → O=[N+]([O-])c1ccc(CN=C=S)cc1Cl + hydrogen chloride, Cl", "type": "chlorination of the aromatic ring", "delta_h_kj_per_mol": -91.6}
{"reaction": "O=[N+]([O-])c1ccc(CN=C=S)cc1 + nitric acid, O[N+](=O)[O-] → O=[N+]([O-])c1ccc(CN=C=S)cc1[N+](=O)[O-] + water, O", "type": "nitration of the aromatic ring with nitric acid", "delta_h_kj_per_mol": -76.5}
{"reaction": "CS(=O)(=O)Cn1ncc2c(S)cnnc21 + nitric acid, O[N+](=O)[O-] → CS(=O)(=O)Cn1ncc2c(S)c([N+](=O)[O-])nnc21 + water, O", "type": "nitration of the aromatic ring with nitric acid", "delta_h_kj_per_mol": -100.4}
{"reaction": "CS(=O)(=O)Cn1ncc2c(S)cnnc21 + nitric acid, O[N+](=O)[O-] → CS(=O)(=O)Cn1nc([N+](=O)[O-])c2c(S)cnnc21 + water, O", "type": "nitration of the aromatic ring with nitric acid", "delta_h_kj_per_mol": -96.1}
{"reaction": "CS(=O)(=O)Cn1ncc2c(S)cnnc21 + chlorine, ClCl → CS(=O)(=O)Cn1nc(Cl)c2c(S)cnnc21 + hydrogen chloride, Cl", "type": "chlorination of the aromatic ring", "delta_h_kj_per_mol": -111.7}
{"reaction": "CS(=O)(=O)Cn1ncc2c(S)cnnc21 + chlorine, ClCl → CS(=O)(=O)Cn1ncc2c(S)c(Cl)nnc21 + hydrogen chloride, Cl", "type": "chlorination of the aromatic ring", "delta_h_kj_per_mol": -119.4}
{"reaction": "CS(=O)(=O)Cn1ncc2c(S)cnnc21 + chlorine, ClCl → CS(=O)(=O)C(Cl)n1ncc2c(S)cnnc21 + hydrogen chloride, Cl", "type": "chlorination of a saturated carbon", "delta_h_kj_per_mol": -99.8}
{"reaction": "CS(=O)(=O)Cn1ncc2c(S)cnnc21 + chlorine, ClCl → O=S(=O)(CCl)Cn1ncc2c(S)cnnc21 + hydrogen chloride, Cl", "type": "chlorination of a saturated carbon", "delta_h_kj_per_mol": -96.0}